**Isomers (computed, isolated molecules, 298.15 K)**

C7H8O3 (±0.009 eV)

isomer: relative enthalpy (eV)
C=C/C=C(/C=O)OC(C)=O: 0.000
C=C/C=C(\C=O)OC(C)=O: 0.116

C8H11NO (±0.009 eV)

CC[C@@H]1CC[C@@H](C#N)C1=O: 0.000
CC[C@@H]1CC[C@H](C#N)C1=O: 0.023

C6H8O4S (±0.02 eV)

CC(=O)OCSC(=O)CC=O: 0.000
COC(=O)CC(=S)C(=O)OC: 0.379
COc1ccc(S(C)(=O)=O)o1: 1.603
CC(=O)OC=C=CS(C)(=O)=O: 1.951

C8H16FNO (±0.02 eV)

CC(C)(C)[C@@H]1C[C@@H](O)[C@@H](F)N1: 0.000
CN(CC(C)(C)C)C(=O)CF: 0.203
CC(C)(C)COC(=N)CCF: 0.375
OCC[C@@H]1CC[C@H](F)CCN1: 0.644
CO/C(CCF)=N/CC(C)C: 0.835
OCCN1CCCC[C@@H](F)C1: 0.846
CO/C(CF)=N/CC(C)(C)C: 0.900
CC(C)(C)[C@@H]1CN(F)CCO1: 2.355

C9H17NO (±0.009 eV)

C1COCN[C@@H]2CCC[C@@H]2C1: 0.000
C1COCN[C@@H]2CCC[C@H]2C1: 0.088

C9H14O3S (±0.01 eV)

C=CC/C=C\O[C@@H](C=C)S(C)(=O)=O: 0.000
C=CC/C=C/O[C@@H](C=C)S(C)(=O)=O: 0.019